Calculated conformers (gas phase, atoms numbered as in the SMILES, hydrogens last, machine-learned potential, ±0.004 eV)

CN(C(=O)[C@H]1CC[C@H]2C[C@@H](P(C)C)NC[C@H]21)c1ccccc1CN:

conformer	shape	relative energy (eV)
1	C1-N2-C3-O4 -3°; N2-C3-C5-C6 155°; C9-C10-P11-C12 -65°; C1-N2-C17-C18 -79°; C21-C22-C23-N24 102°	0.000
2	C1-N2-C3-O4 -7°; N2-C3-C5-C6 154°; C9-C10-P11-C12 -166°; C1-N2-C17-C18 -68°; C21-C22-C23-N24 108°	0.005
3	C1-N2-C3-O4 177°; N2-C3-C5-C6 155°; C9-C10-P11-C12 -59°; C1-N2-C17-C18 -69°; C21-C22-C23-N24 -83°; C7 on C8 axial; P11 on C10 axial; C5 on C16 equatorial; hydrogen bond N24-H···O4 2.13 Å	0.030
4	C1-N2-C3-O4 4°; N2-C3-C5-C6 138°; C9-C10-P11-C12 -179°; C1-N2-C17-C18 95°; C21-C22-C23-N24 105°	0.051
5	C1-N2-C3-O4 174°; N2-C3-C5-C6 157°; C9-C10-P11-C12 -59°; C1-N2-C17-C18 -53°; C21-C22-C23-N24 22°; C7 on C8 axial; P11 on C10 axial; C5 on C16 equatorial	0.109

CN(C(=O)[C@H]1CCCSC1)[C@H]1CC[C@H]1CN:

conformer	shape	relative energy (eV)
1	C1-N2-C3-O4 0°; N2-C3-C5-C6 150°; C1-N2-C11-C12 -12°; C13-C14-C15-N16 173°; C14-C15-N16-H37 161°; C3 on C5 equatorial	0.000
2	C1-N2-C3-O4 -168°; N2-C3-C5-C6 83°; C1-N2-C11-C12 -19°; C13-C14-C15-N16 168°; C14-C15-N16-H37 161°; C3 on C5 equatorial	0.013
3	C1-N2-C3-O4 161°; N2-C3-C5-C6 163°; C1-N2-C11-C12 36°; C13-C14-C15-N16 -74°; C14-C15-N16-H37 -60°; C3 on C5 equatorial	0.060
4	C1-N2-C3-O4 162°; N2-C3-C5-C6 90°; C1-N2-C11-C12 33°; C13-C14-C15-N16 -74°; C14-C15-N16-H37 -61°; C3 on C5 equatorial	0.069
5	C1-N2-C3-O4 -9°; N2-C3-C5-C6 145°; C1-N2-C11-C12 15°; C13-C14-C15-N16 47°; C14-C15-N16-H37 -56°; C3 on C5 equatorial	0.122

CN(C(=O)[C@H]1CCCSC1)[C@H]1CC[C@@H]1CN:

conformer	shape	relative energy (eV)
1	C1-N2-C3-O4 -171°; N2-C3-C5-C6 148°; C1-N2-C11-C12 -37°; C13-C14-C15-N16 -169°; C14-C15-N16-H37 -171°; C3 on C5 equatorial; hydrogen bond N16-H···O4 2.15 Å	0.000
2	C1-N2-C3-O4 3°; N2-C3-C5-C6 159°; C1-N2-C11-C12 -49°; C13-C14-C15-N16 -163°; C14-C15-N16-H37 -180°; C3 on C5 equatorial	0.077
3	C1-N2-C3-O4 4°; N2-C3-C5-C6 151°; C1-N2-C11-C12 -37°; C13-C14-C15-N16 67°; C14-C15-N16-H37 -175°; C3 on C5 equatorial	0.116
4	C1-N2-C3-O4 -177°; N2-C3-C5-C6 89°; C1-N2-C11-C12 -59°; C13-C14-C15-N16 73°; C14-C15-N16-H37 179°; C3 on C5 equatorial	0.118
5	C1-N2-C3-O4 -177°; N2-C3-C5-C6 161°; C1-N2-C11-C12 -63°; C13-C14-C15-N16 68°; C14-C15-N16-H37 60°; C3 on C5 equatorial	0.154